# Reaction enthalpies from bond strengths (computed, isolated molecules, 298.15 K, bond dissociation enthalpies in kJ/mol, from a machine-learned potential, ±2 kJ/mol)

N#CCCC(Cl)CC(=O)O + O → N#CCCO + O=C(O)CCCl; broken C-C in N#CCCC(Cl)CC(=O)O 374.8, O-H in O 496.4; formed C-O in N#CCCO 400.0, C-H in O=C(O)CCCl 410.2; ΔH 871.2 - 810.2 = 61.0 kJ/mol

N#Cc1ccc(C(Cl)CCc2ccco2)cc1 + ClCl → N#Cc1ccc(C(Cl)CCl)cc1 + ClCc1ccco1; broken C-C in N#Cc1ccc(C(Cl)CCc2ccco2)cc1 318.8, Cl-Cl in ClCl 242.0; formed C-Cl in N#Cc1ccc(C(Cl)CCl)cc1 349.8, C-Cl in ClCc1ccco1 278.5; ΔH 560.8 - 628.3 = -67.5 kJ/mol

NC(=O)CCC(F)Cl + S → NS + O=CCCC(F)Cl; broken N-C in NC(=O)CCC(F)Cl 418.7, S-H in S 380.5; formed N-S in NS 278.6, C-H in O=CCCC(F)Cl 377.6; ΔH 799.2 - 656.2 = 143.0 kJ/mol

NCC(Cl)CCC(N)=O + S → NCC(S)Cl + CCC(N)=O; broken C-C in NCC(Cl)CCC(N)=O 379.3, S-H in S 380.5; formed C-S in NCC(S)Cl 303.0, C-H in CCC(N)=O 425.1; ΔH 759.8 - 728.1 = 31.7 kJ/mol

O=C(O)CC(Cl)CCC(F)(F)F + F → O=C(O)CC(Cl)CCF + FC(F)F; broken C-C in O=C(O)CC(Cl)CCC(F)(F)F 425.1, F-H in F 570.3; formed C-F in O=C(O)CC(Cl)CCF 472.1, C-H in FC(F)F 446.1; ΔH 995.4 - 918.2 = 77.2 kJ/mol